**Bond dissociation enthalpies (computed, gas phase, 298.15 K, from a machine-learned potential, ±1.9 kJ/mol)**

CC(CO)CCC(=O)O

bond: radicals formed; bond dissociation enthalpy (kJ/mol)
- C-O: CC(CO)CC[C]=O + hydroxyl radical, [OH]; 463.2
- O-H: CC(CO)CCC([O])=O + hydrogen atom, [H]; 461.0
- O-H: CC(C[O])CCC(=O)O + hydrogen atom, [H]; 445.2
- C-H: [CH2]C(CO)CCC(=O)O + hydrogen atom, [H]; 422.1
- C-H: CC([CH]CC(=O)O)CO + hydrogen atom, [H]; 414.7
- C-H: C[C](CO)CCC(=O)O + hydrogen atom, [H]; 403.9
- C-O: [CH2]C(C)CCC(=O)O + hydroxyl radical, [OH]; 402.1
- C-C: [CH2]CC(C)CO + O=[C]O; 397.6
- C-H: CC([CH]O)CCC(=O)O + hydrogen atom, [H]; 393.4
- C-H: CC(CO)C[CH]C(=O)O + hydrogen atom, [H]; 385.6
- C-C: C[CH]CO + [CH2]CC(=O)O; 376.0
- C-C: methyl radical, [CH3] + O=C(O)CC[CH]CO; 373.8
- C-C: [CH2]C(C)CO + [CH2]C(=O)O; 366.0
- C-C: C[CH]CCC(=O)O + [CH2]O; 362.8

CC(CO)N(C)C

- O-H: CC(C[O])N(C)C + hydrogen atom, [H]; 437.9
- C-H: [CH2]C(CO)N(C)C + hydrogen atom, [H]; 427.2
- C-O: [CH2]C(C)N(C)C + hydroxyl radical, [OH]; 405.4
- C-H: C[C](CO)N(C)C + hydrogen atom, [H]; 392.5
- C-H: CC([CH]O)N(C)C + hydrogen atom, [H]; 390.0
- C-H: [CH2]N(C)C(C)CO + hydrogen atom, [H]; 386.7
- C-C: methyl radical, [CH3] + CN(C)[CH]CO; 342.9
- C-C: C[CH]N(C)C + [CH2]O; 336.6
- C-N: C[CH]CO + C[N]C; 336.1
- C-N: C[N]C(C)CO + methyl radical, [CH3]; 326.3